# Conformers of CC(=O)CN(C=O)CCl, calculated (gas phase, atoms numbered as in the SMILES, hydrogens last, ±0.004 eV)

conformer  shape                                                                    energy above the lowest (eV)
1          C1-C2-C4-N5 175°; C2-C4-N5-C6 -112°; C4-N5-C6-O7 3°; C4-N5-C8-Cl9 74°    0.000
2          C1-C2-C4-N5 -42°; C2-C4-N5-C6 90°; C4-N5-C6-O7 2°; C4-N5-C8-Cl9 75°      0.069
3          C1-C2-C4-N5 173°; C2-C4-N5-C6 121°; C4-N5-C6-O7 173°; C4-N5-C8-Cl9 -68°  0.072
4          C1-C2-C4-N5 -35°; C2-C4-N5-C6 103°; C4-N5-C6-O7 -7°; C4-N5-C8-Cl9 -73°   0.081
5          C1-C2-C4-N5 -168°; C2-C4-N5-C6 66°; C4-N5-C6-O7 8°; C4-N5-C8-Cl9 68°     0.119